**Acidities of CC(=O)Nc1ccnc(S(C)(=O)=O)c1 (calculated, isolated molecules, 298.15 K, ±2 kJ/mol)**

ion formed: atom | deprotonation enthalpy (kJ/mol)
- CC(=O)[N-]c1ccnc(S(C)(=O)=O)c1: N | 1391
- [CH2-]C(=O)Nc1ccnc(S(C)(=O)=O)c1: C | 1475
- [CH2-]S(=O)(=O)c1cc(NC(C)=O)ccn1: C | 1516